Deprotonation enthalpies, computed (gas phase, 298.15 K, ±0.02 eV)

CC(=O)CC(O)CC(=O)N=[N+]=[N-]

ion formed: atom, deprotonation enthalpy (eV)
CC(=O)CC(O)[CH-]C(=O)N=[N+]=[N-]: C, 14.931
[CH2-]C(=O)CC(O)CC(=O)N=[N+]=[N-]: C, 15.194
CC(=O)[CH-]C(O)CC(=O)N=[N+]=[N-]: C, 15.197
CC(=O)CC([O-])CC(=O)N=[N+]=[N-]: O, 15.445

COCCCC[N+](=O)[O-]

COCCC[CH-][N+](=O)[O-]: C, 15.343

CC=CCC(=O)OC

CC=C[CH-]C(=O)OC: C, 15.546